Molecules relaxed and distorted, calculated positions (Å). Atoms in the order of the SMILES, hydrogens last

CC(=O)N[C@H]1CCC[C@@H](OS(=O)(=O)O)C1

Relaxed:
30
positions
C -1.833 1.745 3.672
C -1.064 1.644 2.379
O -1.088 2.527 1.538
N -0.348 0.503 2.203
C 0.380 0.246 0.975
C 1.444 -0.816 1.207
C 2.205 -1.107 -0.083
C 1.262 -1.514 -1.212
C 0.217 -0.437 -1.415
O -0.759 -0.876 -2.414
S -0.526 -0.435 -3.893
O 0.844 -0.535 -4.224
O -1.546 -1.063 -4.642
O -0.815 1.118 -3.830
C -0.568 -0.165 -0.151
H -1.590 0.952 4.377
H -1.626 2.710 4.126
H -2.897 1.704 3.445
H -0.407 -0.224 2.892
H 0.861 1.186 0.693
H 0.959 -1.734 1.557
H 2.126 -0.486 1.991
H 2.764 -0.215 -0.379
H 2.938 -1.895 0.084
H 1.808 -1.675 -2.140
H 0.748 -2.443 -0.956
H 0.681 0.483 -1.777
H -1.771 1.252 -3.840
H -1.299 0.624 -0.317
H -1.100 -1.076 0.137

0.356 eV higher:
30
positions
C -1.833 1.745 3.672
C -1.064 1.644 2.379
O -1.088 2.527 1.538
N -0.348 0.503 2.203
C 0.380 0.246 0.975
C 1.444 -0.816 1.207
C 2.205 -1.107 -0.083
C 1.262 -1.514 -1.212
C 0.217 -0.437 -1.415
O -0.759 -0.876 -2.414
S -0.526 -0.435 -3.893
O 0.844 -0.535 -4.224
O -1.546 -1.063 -4.642
O -0.815 1.118 -3.830
C -0.568 -0.165 -0.151
H -1.590 0.952 4.377
H -1.626 2.710 4.126
H -2.897 1.704 3.445
H -0.407 -0.224 2.892
H 0.861 1.186 0.693
H 1.017 -1.624 1.514
H 2.126 -0.486 1.991
H 2.764 -0.215 -0.379
H 2.938 -1.895 0.084
H 1.808 -1.675 -2.140
H 0.748 -2.443 -0.956
H 0.681 0.483 -1.777
H -1.771 1.252 -3.840
H -1.299 0.624 -0.317
H -1.100 -1.076 0.137

COCC/N=C/[Si](C)(C)C

Relaxed:
27
positions
C -0.491 -1.103 -3.899
O -0.682 -0.223 -2.816
C -1.940 -0.421 -2.213
C -2.046 0.494 -1.015
N -1.152 0.044 0.037
C -0.233 0.845 0.417
Si 0.967 0.323 1.773
C 0.396 1.095 3.376
C 0.957 -1.532 1.885
C 2.657 0.975 1.321
H 0.485 -0.890 -4.326
H -1.258 -0.958 -4.667
H -0.521 -2.146 -3.570
H -2.048 -1.463 -1.892
H -2.740 -0.194 -2.928
H -3.068 0.443 -0.636
H -1.832 1.525 -1.323
H -0.160 1.839 -0.054
H 0.352 2.182 3.300
H -0.600 0.737 3.639
H 1.072 0.845 4.194
H 1.296 -1.976 0.948
H -0.054 -1.894 2.074
H 1.607 -1.884 2.688
H 3.007 0.544 0.383
H 3.390 0.733 2.094
H 2.644 2.060 1.207

4.280 eV higher:
27
positions
C -0.507 -1.081 -4.021
O -0.602 -0.153 -2.823
C -1.940 -0.460 -2.210
C -2.056 0.428 -0.998
N -1.166 0.023 0.111
C -0.051 0.822 0.491
Si 1.062 0.341 1.781
C 0.252 1.226 3.369
C 1.007 -1.493 1.890
C 2.707 0.958 1.235
H 0.513 -0.809 -4.371
H -1.257 -0.946 -4.814
H -0.507 -2.192 -3.493
H -2.099 -1.428 -2.001
H -2.609 -0.085 -2.943
H -3.059 0.395 -0.788
H -1.802 1.474 -1.359
H -0.135 1.787 -0.009
H 0.305 2.112 3.398
H -0.643 0.730 3.522
H 1.068 0.766 4.183
H 1.241 -1.841 0.945
H -0.126 -1.819 2.025
H 1.535 -1.819 2.664
H 3.023 0.383 0.419
H 3.266 0.721 2.099
H 2.586 2.045 1.263